# Computed bond lengths and angles (gas phase, atoms numbered as in the SMILES, hydrogens last)

## CN[C@@]1(Cl)Oc2cccc(OC)c2O1

bond,length (Å)
C1-N2,1.460
N2-C3,1.396
C3-Cl4,1.814
C3-O5,1.400
O5-C6,1.373
C6:C7,1.378
C7:C8,1.394
C8:C9,1.396
C9:C10,1.400
C10-O11,1.352
O11-C12,1.416
C10:C13,1.385
C13-O14,1.369
O14-C3,1.421
C13:C6,1.376

angle,value (degrees)
C1-N2-C3,114.7
N2-C3-Cl4,108.0
N2-C3-O5,110.7
N2-C3-O14,114.8
Cl4-C3-O5,109.3
Cl4-C3-O14,107.3
O5-C3-O14,106.6
C3-O5-C6,106.2
O5-C6-C7,128.3
O5-C6-C13,108.4
C7-C6-C13,123.3
C6-C7-C8,115.3
C7-C8-C9,122.3
C8-C9-C10,121.1

## C=C[C@@H](CCl)C[C@H](C=C)c1cccs1

bond,length (Å)
C1=C2,1.332
C2-C3,1.501
C3-C4,1.523
C4-Cl5,1.790
C3-C6,1.529
C6-C7,1.535
C7-C8,1.508
C8=C9,1.331
C7-C10,1.502
C10:C11,1.369
C11:C12,1.422
C12:C13,1.366
C13:S14,1.711
S14:C10,1.718

angle,value (degrees)
C1-C2-C3,124.3
C2-C3-C4,108.3
C2-C3-C6,111.0
C4-C3-C6,111.6
C3-C4-Cl5,112.1
C3-C6-C7,113.2
C6-C7-C8,109.8
C6-C7-C10,111.3
C8-C7-C10,113.4
C7-C8-C9,126.5
C7-C10-C11,128.9
C7-C10-S14,120.5
C11-C10-S14,110.6
C10-C11-C12,113.0

## CP(C)[C@@H]1CCSCN1

bond,length (Å)
C1-P2,1.834
P2-C3,1.838
P2-C4,1.856
C4-C5,1.530
C5-C6,1.524
C6-S7,1.809
S7-C8,1.824
C8-N9,1.442
N9-C4,1.464

angle,value (degrees)
C1-P2-C3,99.1
C1-P2-C4,98.6
C3-P2-C4,100.0
P2-C4-C5,112.1
P2-C4-N9,106.6
C5-C4-N9,114.1
C4-C5-C6,112.3
C5-C6-S7,112.3
C6-S7-C8,95.8
S7-C8-N9,115.0
C8-N9-C4,113.5

## O=C1N[C@@H](F)[C@H]1c1cccs1

bond,length (Å)
O1=C2,1.196
C2-N3,1.376
N3-C4,1.431
C4-F5,1.370
C4-C6,1.558
C6-C7,1.484
C7:C8,1.367
C8:C9,1.422
C9:C10,1.365
C10:S11,1.712
C6-C2,1.546
S11:C7,1.720

angle,value (degrees)
O1-C2-N3,132.8
O1-C2-C6,136.2
N3-C2-C6,90.9
C2-N3-C4,96.1
N3-C4-F5,113.0
N3-C4-C6,88.4
F5-C4-C6,114.1
C4-C6-C7,117.8
C4-C6-C2,84.5
C7-C6-C2,116.4
C6-C7-C8,127.8
C6-C7-S11,121.1
C8-C7-S11,111.1
C7-C8-C9,112.7

## O=C(Nc1ccccc1)c1ccc2[nH]nnc2n1

bond,length (Å)
O1=C2,1.220
C2-N3,1.353
N3-C4,1.403
C4:C5,1.395
C5:C6,1.392
C6:C7,1.389
C7:C8,1.391
C8:C9,1.386
C2-C10,1.509
C10:C11,1.413
C11:C12,1.378
C12:C13,1.397
C13:N14,1.353
N14:N15,1.358
N15:N16,1.288
N16:C17,1.376
C17:N18,1.335
C9:C4,1.397
N18:C10,1.325
C17:C13,1.399

angle,value (degrees)
O1-C2-N3,126.5
O1-C2-C10,120.7
N3-C2-C10,112.7
C2-N3-C4,128.7
N3-C4-C5,123.3
N3-C4-C9,116.8
C5-C4-C9,119.9
C4-C5-C6,119.1
C5-C6-C7,121.3
C6-C7-C8,119.3
C7-C8-C9,120.2
C8-C9-C4,120.3
C2-C10-C11,117.7
C2-C10-N18,117.6

## CC(=O)c1cc(F)cc(S(N)(=O)=O)c1

bond,length (Å)
C1-C2,1.505
C2=O3,1.213
C2-C4,1.500
C4:C5,1.395
C5:C6,1.380
C6-F7,1.338
C6:C8,1.384
C8:C9,1.389
C9-S10,1.765
S10-N11,1.640
S10=O12,1.427
S10=O13,1.426
C9:C14,1.389
C14:C4,1.393

angle,value (degrees)
C1-C2-O3,121.6
C1-C2-C4,118.4
O3-C2-C4,119.9
C2-C4-C5,117.9
C2-C4-C14,122.0
C5-C4-C14,120.1
C4-C5-C6,118.9
C5-C6-F7,119.0
C5-C6-C8,122.5
F7-C6-C8,118.5
C6-C8-C9,117.5
C8-C9-S10,118.9
C8-C9-C14,121.8
S10-C9-C14,119.3